Bond dissociation enthalpy by substituent (computed, gas phase, 298.15 K, machine-learned potential, ±0.02 eV):

| substituent | molecule | product | bond dissociation enthalpy (eV) |
| --- | --- | --- | --- |
| cyclopropyl | O=C(CO)CC1CC1 | O=[C]CO + [CH2]C1CC1 | 3.624 |
| 2-thienyl | O=C(CO)Cc1cccs1 | O=[C]CO + [CH2]c1cccs1 | 3.066 |
| 4-pyridyl | O=C(CO)Cc1ccncc1 | O=[C]CO + [CH2]c1ccncc1 | 3.222 |
| silyl | O=C(CO)C[SiH3] | O=[C]CO + [CH2][SiH3] | 3.727 |
| propargyl | C#CCCC(=O)CO | C#CC[CH2] + O=[C]CO | 3.792 |
| isopropenyl | C=C(C)CC(=O)CO | [CH2]C(=C)C + O=[C]CO | 3.175 |
| aminomethyl | NCCC(=O)CO | [CH2]CN + O=[C]CO | 3.829 |
| 4-aminophenyl | Nc1ccc(CC(=O)CO)cc1 | [CH2]c1ccc(N)cc1 + O=[C]CO | 3.200 |

| substituent | molecule | product | bond dissociation enthalpy (eV) |
| --- | --- | --- | --- |
| methylsulfonyl | CS(=O)(=O)C(N)C(=O)OCBr | CS(=O)(=O)[CH]C(=O)OCBr + [NH2] | 3.793 |
| isopropyl | CC(C)C(N)C(=O)OCBr | CC(C)[CH]C(=O)OCBr + [NH2] | 3.486 |
| chloro | NC(Cl)C(=O)OCBr | [NH2] + O=C([CH]Cl)OCBr | 3.605 |
| tert-butyl | CC(C)(C)C(N)C(=O)OCBr | CC(C)(C)[CH]C(=O)OCBr + [NH2] | 3.579 |
| methoxycarbonyl | COC(=O)C(N)C(=O)OCBr | COC(=O)[CH]C(=O)OCBr + [NH2] | 3.570 |
| carboxy | NC(C(=O)O)C(=O)OCBr | [NH2] + O=C(O)[CH]C(=O)OCBr | 3.467 |
| phenyl | NC(C(=O)OCBr)c1ccccc1 | [NH2] + O=C([CH]c1ccccc1)OCBr | 3.118 |
| bromo | NC(Br)C(=O)OCBr | [NH2] + O=C([CH]Br)OCBr | 3.679 |

| substituent | molecule | product | bond dissociation enthalpy (eV) |
| --- | --- | --- | --- |
| methoxy | COc1cncc(C)c1 | COc1[c]ncc(C)c1 + [H] | 4.580 |
| cyclopropyl | Cc1cncc(C2CC2)c1 | Cc1cn[c]c(C2CC2)c1 + [H] | 4.602 |
| ethynyl | C#Cc1cncc(C)c1 | C#Cc1[c]ncc(C)c1 + [H] | 4.697 |
| mercapto | Cc1cncc(S)c1 | Cc1cn[c]c(S)c1 + [H] | 4.646 |
| aminomethyl | Cc1cncc(CN)c1 | Cc1cn[c]c(CN)c1 + [H] | 4.633 |
| cyano | Cc1cncc(C#N)c1 | Cc1cn[c]c(C#N)c1 + [H] | 4.716 |
| acetyl | CC(=O)c1cncc(C)c1 | CC(=O)c1[c]ncc(C)c1 + [H] | 4.610 |
| hydroxymethyl | Cc1cncc(CO)c1 | Cc1cn[c]c(CO)c1 + [H] | 4.641 |